Acidities (calculated, isolated molecules, 298.15 K, ±2 kJ/mol)

CC(=O)OOC(=O)CP(C)C:

ion formed               atom  deprotonation enthalpy (kJ/mol)
CC(=O)OOC(=O)[CH-]P(C)C  C     1453

O=C(CCO)NC[N+](=O)[O-]:

ion formed                  atom  deprotonation enthalpy (kJ/mol)
O=C(CCO)[N-]C[N+](=O)[O-]   N     1408
O=C(CCO)N[CH-][N+](=O)[O-]  C     1423
O=C([CH-]CO)NC[N+](=O)[O-]  C     1489